## Conformers (calculated, isolated molecules, atoms numbered as in the SMILES, hydrogens last, from a machine-learned potential, ±0.4 kJ/mol)

### C=C[C@H](COC)N/C=C\C=O

conformer	shape	relative energy (kJ/mol)
1	C1-C2-C3-C4 -119°; C2-C3-C4-O5 -64°; C3-C4-O5-C6 -176°; C2-C3-N7-C8 -81°; C3-N7-C8-C9 173°; hydrogen bond N7-H···O11 1.93 Å	0.0
2	C1-C2-C3-C4 -113°; C2-C3-C4-O5 -170°; C3-C4-O5-C6 -68°; C2-C3-N7-C8 -50°; C3-N7-C8-C9 -171°; hydrogen bond N7-H···O11 1.94 Å	2.5
3	C1-C2-C3-C4 -1°; C2-C3-C4-O5 69°; C3-C4-O5-C6 180°; C2-C3-N7-C8 -141°; C3-N7-C8-C9 -173°; hydrogen bond N7-H···O11 1.90 Å	5.2
4	C1-C2-C3-C4 -112°; C2-C3-C4-O5 -58°; C3-C4-O5-C6 -178°; C2-C3-N7-C8 59°; C3-N7-C8-C9 -178°; hydrogen bond N7-H···O11 1.87 Å	6.3
5	C1-C2-C3-C4 0°; C2-C3-C4-O5 -66°; C3-C4-O5-C6 -171°; C2-C3-N7-C8 -127°; C3-N7-C8-C9 -174°; hydrogen bond N7-H···O11 1.93 Å	7.1

### C=C[C@H](COC)N/C=C/CF

conformer	shape	relative energy (kJ/mol)
1	C1-C2-C3-C4 -104°; C2-C3-C4-O5 -170°; C3-C4-O5-C6 -69°; C2-C3-N7-C8 -79°; C3-N7-C8-C9 14°; hydrogen bond N7-H···O5 2.24 Å	0.0
2	C1-C2-C3-C4 -117°; C2-C3-C4-O5 -66°; C3-C4-O5-C6 -179°; C2-C3-N7-C8 -68°; C3-N7-C8-C9 -14°	0.7
3	C1-C2-C3-C4 -115°; C2-C3-C4-O5 -178°; C3-C4-O5-C6 179°; C2-C3-N7-C8 -64°; C3-N7-C8-C9 -150°	1.3
4	C1-C2-C3-C4 -115°; C2-C3-C4-O5 -172°; C3-C4-O5-C6 -71°; C2-C3-N7-C8 -69°; C3-N7-C8-C9 -152°	4.0
5	C1-C2-C3-C4 -5°; C2-C3-C4-O5 -68°; C3-C4-O5-C6 -177°; C2-C3-N7-C8 -70°; C3-N7-C8-C9 -14°	5.7

### C=C[C@H](COC)N/C=C\CF

conformer	shape	relative energy (kJ/mol)
1	C1-C2-C3-C4 -114°; C2-C3-C4-O5 -177°; C3-C4-O5-C6 177°; C2-C3-N7-C8 -61°; C3-N7-C8-C9 -148°	0.0
2	C1-C2-C3-C4 -119°; C2-C3-C4-O5 -64°; C3-C4-O5-C6 -177°; C2-C3-N7-C8 -64°; C3-N7-C8-C9 167°	0.8
3	C1-C2-C3-C4 133°; C2-C3-C4-O5 61°; C3-C4-O5-C6 180°; C2-C3-N7-C8 -160°; C3-N7-C8-C9 -160°	3.7
4	C1-C2-C3-C4 -2°; C2-C3-C4-O5 179°; C3-C4-O5-C6 170°; C2-C3-N7-C8 62°; C3-N7-C8-C9 134°	6.6
5	C1-C2-C3-C4 -126°; C2-C3-C4-O5 -64°; C3-C4-O5-C6 -177°; C2-C3-N7-C8 -64°; C3-N7-C8-C9 -52°	10.0

### C=C[C@H](COC)N/C=C/O

conformer	shape	relative energy (kJ/mol)
1	C1-C2-C3-C4 105°; C2-C3-C4-O5 176°; C3-C4-O5-C6 178°; C2-C3-N7-C8 -75°; C3-N7-C8-C9 -122°	0.0
2	C1-C2-C3-C4 -99°; C2-C3-C4-O5 -172°; C3-C4-O5-C6 -69°; C2-C3-N7-C8 -79°; C3-N7-C8-C9 14°; hydrogen bond N7-H···O5 2.25 Å	1.4
3	C1-C2-C3-C4 -114°; C2-C3-C4-O5 -179°; C3-C4-O5-C6 178°; C2-C3-N7-C8 -68°; C3-N7-C8-C9 -130°	2.6
4	C1-C2-C3-C4 -110°; C2-C3-C4-O5 -65°; C3-C4-O5-C6 -178°; C2-C3-N7-C8 -63°; C3-N7-C8-C9 -13°	3.0
5	C1-C2-C3-C4 -111°; C2-C3-C4-O5 -65°; C3-C4-O5-C6 -178°; C2-C3-N7-C8 -64°; C3-N7-C8-C9 -14°	3.8

### C=C[C@H](COC)N/C=C/Oc1ccccc1

conformer	shape	relative energy (kJ/mol)
1	C1-C2-C3-C4 -113°; C2-C3-C4-O5 -65°; C3-C4-O5-C6 -177°; C2-C3-N7-C8 -62°; C3-N7-C8-C9 -17°	0.0
2	C1-C2-C3-C4 -97°; C2-C3-C4-O5 -176°; C3-C4-O5-C6 179°; C2-C3-N7-C8 -75°; C3-N7-C8-C9 15°	0.0
3	C1-C2-C3-C4 -124°; C2-C3-C4-O5 -63°; C3-C4-O5-C6 -176°; C2-C3-N7-C8 -62°; C3-N7-C8-C9 136°	4.8
4	C1-C2-C3-C4 -113°; C2-C3-C4-O5 80°; C3-C4-O5-C6 -177°; C2-C3-N7-C8 -154°; C3-N7-C8-C9 -15°	10.1
5	C1-C2-C3-C4 0°; C2-C3-C4-O5 179°; C3-C4-O5-C6 176°; C2-C3-N7-C8 64°; C3-N7-C8-C9 122°	15.2

### C=C[C@H](COC)N/C=C\Oc1ccccc1

conformer	shape	relative energy (kJ/mol)
1	C1-C2-C3-C4 -120°; C2-C3-C4-O5 -63°; C3-C4-O5-C6 -176°; C2-C3-N7-C8 -60°; C3-N7-C8-C9 148°	0.0
2	C1-C2-C3-C4 -119°; C2-C3-C4-O5 -64°; C3-C4-O5-C6 -177°; C2-C3-N7-C8 -61°; C3-N7-C8-C9 148°	1.2
3	C1-C2-C3-C4 106°; C2-C3-C4-O5 -176°; C3-C4-O5-C6 -69°; C2-C3-N7-C8 -76°; C3-N7-C8-C9 -144°	2.5
4	C1-C2-C3-C4 133°; C2-C3-C4-O5 169°; C3-C4-O5-C6 178°; C2-C3-N7-C8 -161°; C3-N7-C8-C9 -150°	2.8
5	C1-C2-C3-C4 -118°; C2-C3-C4-O5 -67°; C3-C4-O5-C6 108°; C2-C3-N7-C8 -58°; C3-N7-C8-C9 145°	11.1